Conformers, computed (gas phase, atoms numbered as in the SMILES, hydrogens last, ±0.4 kJ/mol)

Oc1ccc(/N=N/[C@@]23CCCC[C@@H]2CCS3)nc1:

conformer: shape | relative energy (kJ/mol)
- 1: H19-O1-C2-C3 -179°; C4-C5-N6-N7 -15°; N6-N7-C8-C9 60°; N7 on C8 equatorial; S16 on C8 axial; C14 on C13 equatorial | 0.0
- 2: H19-O1-C2-C3 -179°; C4-C5-N6-N7 -23°; N6-N7-C8-C9 16°; N7 on C8 axial; S16 on C8 equatorial; C14 on C13 axial | 2.9
- 3: H19-O1-C2-C3 0°; C4-C5-N6-N7 -159°; N6-N7-C8-C9 71°; N7 on C8 equatorial; S16 on C8 axial; C14 on C13 equatorial | 5.8
- 4: H19-O1-C2-C3 0°; C4-C5-N6-N7 -152°; N6-N7-C8-C9 77°; N7 on C8 equatorial; S16 on C8 axial; C14 on C13 equatorial | 6.1
- 5: H19-O1-C2-C3 -180°; C4-C5-N6-N7 10°; N6-N7-C8-C9 80°; N7 on C8 axial; S16 on C8 equatorial; C14 on C13 axial | 8.7

Oc1ccc(NCc2nn[nH]n2)c(/N=C/C2CCSCC2)c1:

- 1: H23-O1-C2-C3 0°; C4-C5-N6-C7 25°; C5-N6-C7-C8 168°; N6-C7-C8-N9 -29°; C5-C13-N14-C15 -138°; C15 on C16 equatorial | 0.0
- 2: H23-O1-C2-C3 179°; C4-C5-N6-C7 -24°; C5-N6-C7-C8 -56°; N6-C7-C8-N9 125°; C5-C13-N14-C15 138°; C15 on C16 equatorial | 1.2
- 3: H23-O1-C2-C3 180°; C4-C5-N6-C7 110°; C5-N6-C7-C8 151°; N6-C7-C8-N9 51°; C5-C13-N14-C15 -76°; C15 on C16 equatorial | 4.3
- 4: H23-O1-C2-C3 2°; C4-C5-N6-C7 27°; C5-N6-C7-C8 56°; N6-C7-C8-N9 -129°; C5-C13-N14-C15 144°; C15 on C16 axial | 5.0
- 5: H23-O1-C2-C3 180°; C4-C5-N6-C7 47°; C5-N6-C7-C8 55°; N6-C7-C8-N9 -130°; C5-C13-N14-C15 138°; C15 on C16 equatorial; hydrogen bond N6-H···N14 2.21 Å | 6.1

Oc1ccc(O)c(O)c1:

- 1: H10-O1-C2-C3 179°; C4-C5-O6-H13 -1°; C5-C7-O8-H14 -1° | 0.0
- 2: H10-O1-C2-C3 180°; C4-C5-O6-H13 180°; C5-C7-O8-H14 179° | 4.1
- 3: H10-O1-C2-C3 -1°; C4-C5-O6-H13 0°; C5-C7-O8-H14 179° | 16.9

Oc1ccc(OC(F)(F)F)cc1:

- 1: H13-O1-C2-C3 179°; C4-C5-O6-C7 -179°; C5-O6-C7-F8 180° | 0.0
- 2: H13-O1-C2-C3 0°; C4-C5-O6-C7 -180°; C5-O6-C7-F8 61° | 0.3

Oc1ccc(OC(F)(F)F)cc1O:

- 1: H14-O1-C2-C3 -1°; C4-C5-O6-C7 0°; C5-O6-C7-F8 61°; C11-C12-O13-H18 -180° | 0.0
- 2: H14-O1-C2-C3 2°; C4-C5-O6-C7 -169°; C5-O6-C7-F8 56°; C11-C12-O13-H18 -180° | 0.7
- 3: H14-O1-C2-C3 180°; C4-C5-O6-C7 179°; C5-O6-C7-F8 61°; C11-C12-O13-H18 0° | 1.4

Oc1ccc(SCOC(F)(F)F)nc1:

- 1: H15-O1-C2-C3 179°; C4-C5-S6-C7 -163°; C5-S6-C7-O8 77°; S6-C7-O8-C9 -168°; C7-O8-C9-F10 63° | 0.0
- 2: H15-O1-C2-C3 -178°; C4-C5-S6-C7 162°; C5-S6-C7-O8 -97°; S6-C7-O8-C9 89°; C7-O8-C9-F10 175° | 0.0
- 3: H15-O1-C2-C3 180°; C4-C5-S6-C7 -170°; C5-S6-C7-O8 80°; S6-C7-O8-C9 94°; C7-O8-C9-F10 -57° | 0.1
- 4: H15-O1-C2-C3 179°; C4-C5-S6-C7 -160°; C5-S6-C7-O8 80°; S6-C7-O8-C9 93°; C7-O8-C9-F10 -56° | 0.2
- 5: H15-O1-C2-C3 -1°; C4-C5-S6-C7 159°; C5-S6-C7-O8 -97°; S6-C7-O8-C9 89°; C7-O8-C9-F10 -66° | 2.1